**Enthalpies of homolysis of CC(CN)S(C)(=O)=O, calculated (gas phase, 298.15 K, ±0.02 eV)**

bond: radicals formed | enthalpy of homolysis (eV)
- C-C: methyl radical, [CH3] + CS(=O)(=O)[CH]CN | 3.983
- C-C: C[CH]S(C)(=O)=O + [CH2]N | 3.608
- C-N: [CH2]C(C)S(C)(=O)=O + amino radical, [NH2] | 3.702
- C-S: C[CH]CN + C[S](=O)=O | 3.141
- C-S: CC(CN)[S](=O)=O + methyl radical, [CH3] | 3.068
- C-H: [CH2]C(CN)S(C)(=O)=O + hydrogen atom, [H] | 4.378
- C-H: C[C](CN)S(C)(=O)=O + hydrogen atom, [H] | 4.217
- C-H: CC([CH]N)S(C)(=O)=O + hydrogen atom, [H] | 3.831
- N-H: CC(C[NH])S(C)(=O)=O + hydrogen atom, [H] | 4.320
- C-H: [CH2]S(=O)(=O)C(C)CN + hydrogen atom, [H] | 4.511